# Calculated reaction thermochemistry (isolated molecules, 298.15 K, from a machine-learned potential, ±0.7 kcal/mol)

reaction	reaction enthalpy (kcal/mol)	Gibbs energy of reaction (kcal/mol)
O=C(C=C(O)CO)C[N+](=O)[O-] + ClCl = O=C(C=C(O)C(O)Cl)C[N+](=O)[O-] + Cl	-30.4	-29.5
O=C(C=C(O)CO)C[N+](=O)[O-] + Br = O=C(C[N+](=O)[O-])CC(O)(Br)CO	-7.9	3.3
O=C(C=C(O)CO)C[N+](=O)[O-] = O=CC(O)=CC(=O)C[N+](=O)[O-] + [H][H]	21.4	12.7
O=C(C=C(O)CO)C[N+](=O)[O-] + 3 [H][H] = NCC(=O)C=C(O)CO + 2 O	-107.8	-104.9
O=C(C=C(O)CO)C[N+](=O)[O-] + CO = COC(O)(C=C(O)CO)C[N+](=O)[O-]	-5.5	7.8
O=C(C=C(O)CO)C[N+](=O)[O-] + BrBr = O=C(C[N+](=O)[O-])C(Br)C(O)(Br)CO	-12.5	-1.1
O=C(C=C(O)CO)C[N+](=O)[O-] + NO = O=[N+]([O-])CC(C=C(O)CO)=NO + O	-7.2	-5.8
O=C(C=C(O)CO)C[N+](=O)[O-] + [H][H] = O=[N+]([O-])CC(O)C=C(O)CO	-9.6	-0.7